A distorted molecule, calculated positions (Å) and forces (eV/Å, ±0.009). Atoms in the order of the SMILES, hydrogens last

C=C[C@H](OC(=O)Cc1ccc(F)cc1)[C@H]1CO1

Energy above the relaxed shape: 0.448 eV

atom  x (Å)   y (Å)   z (Å)   Fx (eV/Å)  Fy (eV/Å)  Fz (eV/Å)
C1    -3.434  -0.357  1.744   -0.015     -0.008     0.000
C2    -2.667  0.687   2.045   0.013      -0.003     0.010
C3    -1.556  1.219   1.199   -0.038     0.104      0.158
O4    -1.409  0.381   0.043   0.373      0.612      -0.653
C5    -0.870  0.958   -1.050  1.021      5.216      -0.043
O6    -0.578  2.244   -1.153  -1.435     -6.303     0.553
C7    -0.600  -0.082  -2.111  0.043      0.367      0.027
C8    0.662   -0.833  -1.763  0.063      0.012      0.016
C9    0.617   -1.960  -0.944  0.011      0.003      0.008
C10   1.782   -2.625  -0.580  -0.005     -0.006     -0.001
C11   2.990   -2.140  -1.047  0.026      -0.015     0.009
F12   4.120   -2.778  -0.701  -0.020     0.012      -0.009
C13   3.075   -1.025  -1.860  -0.048     -0.005     0.005
C14   1.899   -0.373  -2.213  0.002      0.016      -0.015
C15   -0.252  1.220   1.957   0.051      0.012      -0.018
C16   0.704   2.312   1.801   -0.037     0.010      -0.005
O17   -0.153  2.234   2.951   -0.020     -0.014     0.000
H18   -4.213  -0.680  2.417   0.002      0.002      -0.002
H19   -3.302  -0.903  0.822   -0.005     -0.018     -0.011
H20   -2.807  1.227   2.974   0.007      0.003      -0.009
H21   -1.772  2.239   0.880   0.013      0.001      -0.042
H22   -1.445  -0.766  -2.164  -0.019     0.038      0.039
H23   -0.493  0.436   -3.059  0.007      0.003      -0.037
H24   -0.336  -2.318  -0.580  -0.019     -0.011     0.005
H25   1.763   -3.501  0.050   0.000      0.001      -0.003
H26   4.039   -0.683  -2.203  0.022      0.009      -0.009
H27   1.945   0.505   -2.843  -0.004     -0.006     0.018
H28   0.101   0.241   2.263   -0.002     -0.013     0.008
H29   1.750   2.132   2.006   0.022      -0.016     0.011
H30   0.470   3.109   1.109   -0.005     -0.006     -0.013